## Computed bond dissociation enthalpies (isolated molecules, 298.15 K, machine-learned potential, ±1.9 kJ/mol)

### NCOC(=O)NCCl

| bond | radicals formed | bond dissociation enthalpy (kJ/mol) |
| --- | --- | --- |
| C-N | [NH2] (amino radical) + [CH2]OC(=O)NCCl | 384 |
| C-O | [CH2]N + [O]C(=O)NCCl | 375 |
| C-O | NC[O] + O=[C]NCCl | 423 |
| C-N | NCO[C]=O + [NH]CCl | 423 |
| C-N | [NH]C(=O)OCN + [CH2]Cl | 397 |
| C-Cl | [CH2]NC(=O)OCN + [Cl] (chlorine atom) | 326 |
| N-H | [NH]COC(=O)NCCl + [H] (hydrogen atom) | 436 |
| C-H | N[CH]OC(=O)NCCl + [H] (hydrogen atom) | 416 |
| N-H | NCOC(=O)[N]CCl + [H] (hydrogen atom) | 461 |
| C-H | NCOC(=O)N[CH]Cl + [H] (hydrogen atom) | 404 |

### Fc1ccnc(Cl)c1

| bond | radicals formed | bond dissociation enthalpy (kJ/mol) |
| --- | --- | --- |
| C-F | [F] (fluorine atom) + Clc1c[c]ccn1 | 527 |
| C-Cl | Fc1c[c]ncc1 + [Cl] (chlorine atom) | 387 |
| C-H | Fc1[c]cnc(Cl)c1 + [H] (hydrogen atom) | 489 |
| C-H | Fc1c[c]nc(Cl)c1 + [H] (hydrogen atom) | 455 |
| C-H | Fc1[c]c(Cl)ncc1 + [H] (hydrogen atom) | 490 |

### Cc1cncnc1Cl

| bond | radicals formed | bond dissociation enthalpy (kJ/mol) |
| --- | --- | --- |
| C-C | [CH3] (methyl radical) + Clc1[c]cncn1 | 451 |
| C-Cl | Cc1[c]ncnc1 + [Cl] (chlorine atom) | 388 |
| C-H | [CH2]c1cncnc1Cl + [H] (hydrogen atom) | 381 |
| C-H | Cc1[c]ncnc1Cl + [H] (hydrogen atom) | 449 |
| C-H | Cc1cn[c]nc1Cl + [H] (hydrogen atom) | 459 |

### CC=C=Cc1cccs1

| bond | radicals formed | bond dissociation enthalpy (kJ/mol) |
| --- | --- | --- |
| C-C | [CH3] (methyl radical) + [CH]=C=Cc1cccs1 | 302 |
| C-C | [CH]=C=CC + [c]1cccs1 | 420 |
| C-H | [CH2]C=C=Cc1cccs1 + [H] (hydrogen atom) | 374 |
| C-H | C[C]=C=Cc1cccs1 + [H] (hydrogen atom) | 332 |
| C-H | CC=C=[C]c1cccs1 + [H] (hydrogen atom) | 356 |
| C-H | CC=C=Cc1[c]ccs1 + [H] (hydrogen atom) | 484 |
| C-H | CC=C=Cc1c[c]cs1 + [H] (hydrogen atom) | 482 |
| C-H | CC=C=Cc1cc[c]s1 + [H] (hydrogen atom) | 492 |

### c1nsc2c1CCN2

| bond | radicals formed | bond dissociation enthalpy (kJ/mol) |
| --- | --- | --- |
| C-H | [c]1nsc2c1CCN2 + [H] (hydrogen atom) | 459 |
| C-H | [CH]1CNc2sncc21 + [H] (hydrogen atom) | 365 |
| C-H | [CH]1Cc2cnsc2N1 + [H] (hydrogen atom) | 382 |
| N-H | c1nsc2c1CC[N]2 + [H] (hydrogen atom) | 337 |

### C=C(CC)C1CO1

| bond | radicals formed | bond dissociation enthalpy (kJ/mol) |
| --- | --- | --- |
| C-C | C=[C]C1CO1 + [CH2]C (ethyl radical) | 415 |
| C-C | [CH2]C(=C)C1CO1 + [CH3] (methyl radical) | 317 |
| C-C | C=[C]CC + [CH]1CO1 | 439 |
| C-H | [CH]=C(CC)C1CO1 + [H] (hydrogen atom) | 471 |
| C-H | C=C([CH]C)C1CO1 + [H] (hydrogen atom) | 358 |
| C-H | [CH2]CC(=C)C1CO1 + [H] (hydrogen atom) | 425 |
| C-H | C=C(CC)[C]1CO1 + [H] (hydrogen atom) | 395 |
| C-H | C=C(CC)C1[CH]O1 + [H] (hydrogen atom) | 434 |